Computed bond dissociation enthalpies (isolated molecules, 298.15 K, some bonds left out, ±2 kJ/mol)

CC(CBr)S(C)(=O)=O

| bond | radicals formed | bond dissociation enthalpy (kJ/mol) |
| --- | --- | --- |
| C-C | [CH3] (methyl radical) + CS(=O)(=O)[CH]CBr | 369.9 |
| C-C | C[CH]S(C)(=O)=O + [CH2]Br | 370.6 |
| C-Br | [CH2]C(C)S(C)(=O)=O + [Br] (bromine atom) | 287.6 |
| C-S | C[CH]CBr + C[S](=O)=O | 277.4 |
| C-S | CC(CBr)[S](=O)=O + [CH3] (methyl radical) | 298.0 |
| C-H | [CH2]C(CBr)S(C)(=O)=O + [H] (hydrogen atom) | 423.6 |
| C-H | C[C](CBr)S(C)(=O)=O + [H] (hydrogen atom) | 393.0 |
| C-H | CC([CH]Br)S(C)(=O)=O + [H] (hydrogen atom) | 406.2 |
| C-H | [CH2]S(=O)(=O)C(C)CBr + [H] (hydrogen atom) | 436.3 |

CC(CC#N)C(C)(C)C

| bond | radicals formed | bond dissociation enthalpy (kJ/mol) |
| --- | --- | --- |
| C-C | [CH3] (methyl radical) + CC(C)(C)[CH]CC#N | 369.3 |
| C-C | C[CH]C(C)(C)C + [CH2]C#N | 338.8 |
| C-C | [CH2]C(C)C(C)(C)C + [C]#N | 507.1 |
| C-C | C[CH]CC#N + C[C](C)C (tert-butyl radical) | 352.3 |
| C-C | C[C](C)C(C)CC#N + [CH3] (methyl radical) | 358.9 |
| C-H | [CH2]C(CC#N)C(C)(C)C + [H] (hydrogen atom) | 425.2 |
| C-H | C[C](CC#N)C(C)(C)C + [H] (hydrogen atom) | 407.2 |
| C-H | CC([CH]C#N)C(C)(C)C + [H] (hydrogen atom) | 385.3 |
| C-H | [CH2]C(C)(C)C(C)CC#N + [H] (hydrogen atom) | 425.2 |

CC(CC#N)C(N)=O

| bond | radicals formed | bond dissociation enthalpy (kJ/mol) |
| --- | --- | --- |
| C-C | [CH3] (methyl radical) + N#CC[CH]C(N)=O | 357.8 |
| C-C | C[CH]C(N)=O + [CH2]C#N | 320.3 |
| C-C | [CH2]C(C)C(N)=O + [C]#N | 510.0 |
| C-C | C[CH]CC#N + N[C]=O | 363.1 |
| C-N | CC([C]=O)CC#N + [NH2] (amino radical) | 416.3 |
| C-H | [CH2]C(CC#N)C(N)=O + [H] (hydrogen atom) | 427.8 |
| C-H | C[C](CC#N)C(N)=O + [H] (hydrogen atom) | 389.3 |
| C-H | CC([CH]C#N)C(N)=O + [H] (hydrogen atom) | 392.7 |
| N-H | CC(CC#N)C([NH])=O + [H] (hydrogen atom) | 471.6 |

CC(CC#N)C1CC1

| bond | radicals formed | bond dissociation enthalpy (kJ/mol) |
| --- | --- | --- |
| C-C | [CH3] (methyl radical) + N#CC[CH]C1CC1 | 371.0 |
| C-C | C[CH]C1CC1 + [CH2]C#N | 340.8 |
| C-C | [CH2]C(C)C1CC1 + [C]#N | 511.4 |
| C-C | C[CH]CC#N + [CH]1CC1 | 415.8 |
| C-H | [CH2]C(CC#N)C1CC1 + [H] (hydrogen atom) | 427.9 |
| C-H | C[C](CC#N)C1CC1 + [H] (hydrogen atom) | 407.3 |
| C-H | CC([CH]C#N)C1CC1 + [H] (hydrogen atom) | 391.2 |
| C-H | CC(CC#N)[C]1CC1 + [H] (hydrogen atom) | 446.8 |
| C-H | CC(CC#N)C1[CH]C1 + [H] (hydrogen atom) | 455.4 |

CC(CC#N)Cc1ccccc1

| bond | radicals formed | bond dissociation enthalpy (kJ/mol) |
| --- | --- | --- |
| C-C | [CH3] (methyl radical) + N#CC[CH]Cc1ccccc1 | 381.1 |
| C-C | C[CH]Cc1ccccc1 + [CH2]C#N | 353.0 |
| C-C | [CH2]C(C)Cc1ccccc1 + [C]#N | 514.9 |
| C-C | C[CH]CC#N + [CH2]c1ccccc1 (benzyl radical) | 331.2 |
| C-C | [CH2]C(C)CC#N + [c]1ccccc1 (phenyl radical) | 437.6 |
| C-H | [CH2]C(CC#N)Cc1ccccc1 + [H] (hydrogen atom) | 428.7 |
| C-H | C[C](CC#N)Cc1ccccc1 + [H] (hydrogen atom) | 412.4 |
| C-H | CC([CH]C#N)Cc1ccccc1 + [H] (hydrogen atom) | 394.4 |
| C-H | CC([CH]c1ccccc1)CC#N + [H] (hydrogen atom) | 375.7 |
| C-H | CC(CC#N)Cc1[c]cccc1 + [H] (hydrogen atom) | 472.8 |
| C-H | CC(CC#N)Cc1c[c]ccc1 + [H] (hydrogen atom) | 471.6 |
| C-H | CC(CC#N)Cc1cc[c]cc1 + [H] (hydrogen atom) | 472.5 |

CC(CC(=O)O)C(=O)OO

| bond | radicals formed | bond dissociation enthalpy (kJ/mol) |
| --- | --- | --- |
| C-C | [CH3] (methyl radical) + O=C(O)C[CH]C(=O)OO | 354.9 |
| C-C | C[CH]C(=O)OO + [CH2]C(=O)O | 330.7 |
| C-C | [CH2]C(C)C(=O)OO + O=[C]O | 393.4 |
| C-O | CC(C[C]=O)C(=O)OO + [OH] (hydroxyl radical) | 461.8 |
| C-O | CC([C]=O)CC(=O)O + [O]O | 348.0 |
| O-O | CC(CC(=O)O)C([O])=O + [OH] (hydroxyl radical) | 194.5 |
| C-H | [CH2]C(CC(=O)O)C(=O)OO + [H] (hydrogen atom) | 429.4 |
| C-H | C[C](CC(=O)O)C(=O)OO + [H] (hydrogen atom) | 385.6 |
| C-H | CC([CH]C(=O)O)C(=O)OO + [H] (hydrogen atom) | 402.1 |
| O-H | CC(CC([O])=O)C(=O)OO + [H] (hydrogen atom) | 465.3 |
| O-H | CC(CC(=O)O)C(=O)O[O] + [H] (hydrogen atom) | 406.2 |

CC(CC(=O)O)C(C)(C)C

| bond | radicals formed | bond dissociation enthalpy (kJ/mol) |
| --- | --- | --- |
| C-C | [CH3] (methyl radical) + CC(C)(C)[CH]CC(=O)O | 364.3 |
| C-C | C[CH]C(C)(C)C + [CH2]C(=O)O | 348.2 |
| C-C | [CH2]C(C)C(C)(C)C + O=[C]O | 387.6 |
| C-O | CC(C[C]=O)C(C)(C)C + [OH] (hydroxyl radical) | 457.3 |
| C-C | C[CH]CC(=O)O + C[C](C)C (tert-butyl radical) | 346.5 |
| C-C | C[C](C)C(C)CC(=O)O + [CH3] (methyl radical) | 358.8 |
| C-H | [CH2]C(CC(=O)O)C(C)(C)C + [H] (hydrogen atom) | 423.9 |
| C-H | C[C](CC(=O)O)C(C)(C)C + [H] (hydrogen atom) | 406.3 |
| C-H | CC([CH]C(=O)O)C(C)(C)C + [H] (hydrogen atom) | 390.1 |
| O-H | CC(CC([O])=O)C(C)(C)C + [H] (hydrogen atom) | 456.7 |
| C-H | [CH2]C(C)(C)C(C)CC(=O)O + [H] (hydrogen atom) | 425.6 |

CC(CC(=O)O)C(F)(F)F

| bond | radicals formed | bond dissociation enthalpy (kJ/mol) |
| --- | --- | --- |
| C-C | [CH3] (methyl radical) + O=C(O)C[CH]C(F)(F)F | 385.6 |
| C-C | C[CH]C(F)(F)F + [CH2]C(=O)O | 362.8 |
| C-C | [CH2]C(C)C(F)(F)F + O=[C]O | 391.6 |
| C-O | CC(C[C]=O)C(F)(F)F + [OH] (hydroxyl radical) | 460.5 |
| C-C | C[CH]CC(=O)O + F[C](F)F | 418.3 |
| C-F | CC(CC(=O)O)[C](F)F + [F] (fluorine atom) | 535.4 |
| C-H | [CH2]C(CC(=O)O)C(F)(F)F + [H] (hydrogen atom) | 431.8 |
| C-H | C[C](CC(=O)O)C(F)(F)F + [H] (hydrogen atom) | 422.0 |
| C-H | CC([CH]C(=O)O)C(F)(F)F + [H] (hydrogen atom) | 400.6 |
| O-H | CC(CC([O])=O)C(F)(F)F + [H] (hydrogen atom) | 463.1 |